Tautomers (computed, gas phase, 298.15 K, ±0.5 kcal/mol):

| tautomer A | tautomer B | ΔH (A to B) (kcal/mol) | ΔG (A to B) (kcal/mol) | B at equilibrium (%) |
| --- | --- | --- | --- | --- |
| N=C(c1ccc(Cl)cc1)C(O)O | NC(C(=O)O)c1ccc(Cl)cc1 | -17.3 | -17.5 | >99 |
| NC(=C(O)O)c1ccc(Cl)cc1 | NC(C(=O)O)c1ccc(Cl)cc1 | -16.5 | -17.1 | >99 |
| N=C(c1ccc(F)cc1)C(O)O | NC(C(=O)O)c1ccc(F)cc1 | -17.1 | -17.3 | >99 |
| NC(=C(O)O)c1ccc(F)cc1 | NC(C(=O)O)c1ccc(F)cc1 | -16.9 | -17.6 | >99 |
| N=C(c1ccco1)C(O)O | NC(C(=O)O)c1ccco1 | -14.8 | -14.7 | >99 |
| NC(=C(O)O)c1ccco1 | NC(C(=O)O)c1ccco1 | -13.3 | -13.8 | >99 |